Enthalpies of isomers, computed (isolated molecules, 298.15 K):

**C3H2N2O2 (±0.014 eV)**

{"isomer": "N#C/C=C/[N+](=O)[O-]", "enthalpy_above_the_lowest_of_these_ev": 2.321}
{"isomer": "O=Cc1cnon1", "enthalpy_above_the_lowest_of_these_ev": 1.338}
{"isomer": "O=Cc1nnco1", "enthalpy_above_the_lowest_of_these_ev": 0.000}

**C10H9NO2 (±0.02 eV)**

{"isomer": "N#Cc1ccc(/C=C/COO)cc1", "enthalpy_above_the_lowest_of_these_ev": 3.283}
{"isomer": "C=CO[C@H](C#N)/C=C/c1ccco1", "enthalpy_above_the_lowest_of_these_ev": 2.419}
{"isomer": "C=CO[C@H](/C=C/C#N)c1ccco1", "enthalpy_above_the_lowest_of_these_ev": 2.401}
{"isomer": "N#CC/C=C/C(=O)Cc1ccco1", "enthalpy_above_the_lowest_of_these_ev": 1.374}
{"isomer": "O=C/C=C/[C@H](C=O)c1ccncc1", "enthalpy_above_the_lowest_of_these_ev": 1.180}
{"isomer": "O=C/C=C/C(=O)Cc1ccncc1", "enthalpy_above_the_lowest_of_these_ev": 0.937}
{"isomer": "N#Cc1ccc(/C=C/C(O)O)cc1", "enthalpy_above_the_lowest_of_these_ev": 0.463}
{"isomer": "O=C(O)/N=C/C=C/c1ccccc1", "enthalpy_above_the_lowest_of_these_ev": 0.000}

**C8H11NO2 (±0.009 eV)**

{"isomer": "C=C[C@H](OC)OC/C=C\\C#N", "enthalpy_above_the_lowest_of_these_ev": 0.022}
{"isomer": "C=C[C@H](OC)OC/C=C/C#N", "enthalpy_above_the_lowest_of_these_ev": 0.000}

**C17H16N6O (±0.04 eV)**

{"isomer": "C[C@H](c1cccc2ccc3nnoc3c12)[C@@H]1CNc2nn[nH]c2C1", "enthalpy_above_the_lowest_of_these_ev": 2.339}
{"isomer": "CC(=O)Nc1cccc(/N=N/c2c(CN)nnc3ccccc23)c1", "enthalpy_above_the_lowest_of_these_ev": 1.904}
{"isomer": "O=C(Cc1ccnc(Nc2cnc3c(n2)CCC3)c1)n1ccnc1", "enthalpy_above_the_lowest_of_these_ev": 0.000}

**C4H5ClO2 (±0.007 eV)**

{"isomer": "O=C[C@H]1O[C@H]1CCl", "enthalpy_above_the_lowest_of_these_ev": 0.068}
{"isomer": "O=C[C@H]1O[C@@H]1CCl", "enthalpy_above_the_lowest_of_these_ev": 0.000}

**C12H16N2S (±0.011 eV)**

{"isomer": "CS[C@H]1CCCC[C@H]1C#Cc1cc[nH]n1", "enthalpy_above_the_lowest_of_these_ev": 0.014}
{"isomer": "CS[C@H]1CCCC[C@@H]1C#Cc1cc[nH]n1", "enthalpy_above_the_lowest_of_these_ev": 0.000}

**C5H12N2O3S (±0.009 eV)**

{"isomer": "CS(=O)(=O)[C@H](O)N1CC[C@H]1N", "enthalpy_above_the_lowest_of_these_ev": 0.016}
{"isomer": "CS(=O)(=O)[C@H](O)N1CC[C@@H]1N", "enthalpy_above_the_lowest_of_these_ev": 0.000}

**C10H8N2O2 (±0.01 eV)**

{"isomer": "N#Cc1ccc([C@H]2O[C@H]2C(N)=O)cc1", "enthalpy_above_the_lowest_of_these_ev": 0.062}
{"isomer": "N#Cc1ccc([C@H]2O[C@@H]2C(N)=O)cc1", "enthalpy_above_the_lowest_of_these_ev": 0.000}